Bonds broken and formed (calculated, isolated molecules, 298.15 K, bond dissociation enthalpies in kcal/mol, from a machine-learned potential, ±0.6 kcal/mol):

COC(=O)c1cccc(NCCO)c1 + ClCl -> COC(=O)Cl + OCCNc1cccc(Cl)c1
Broken: C-C in COC(=O)c1cccc(NCCO)c1 107.8, Cl-Cl in ClCl 57.8
Formed: C-Cl in COC(=O)Cl 86.0, C-Cl in OCCNc1cccc(Cl)c1 97.2
ΔH = 165.6 - 183.2 = -17.6 kcal/mol

COC(=O)c1cccc(NCNC(C)=O)c1 + Cl -> COC(=O)c1ccc(Cl)c(NCNC(C)=O)c1 + [H][H]
Broken: C-H in COC(=O)c1cccc(NCNC(C)=O)c1 112.1, Cl-H in Cl 103.0
Formed: C-Cl in COC(=O)c1ccc(Cl)c(NCNC(C)=O)c1 96.7, H-H in [H][H] 104.1
ΔH = 215.1 - 200.8 = 14.3 kcal/mol

COC(=O)c1cccc(NCc2ccccc2)c1 + C -> CC(=O)c1cccc(NCc2ccccc2)c1 + CO
Broken: C-O in COC(=O)c1cccc(NCc2ccccc2)c1 100.2, C-H in C 104.7
Formed: C-C in CC(=O)c1cccc(NCc2ccccc2)c1 85.1, O-H in CO 104.7
ΔH = 204.9 - 189.8 = 15.1 kcal/mol

COCNc1cccc(C(C)(C)C)c1 + CCl -> CNc1cccc(C(C)(C)C)c1 + COCCl
Broken: N-C in COCNc1cccc(C(C)(C)C)c1 73.8, C-Cl in CCl 83.6
Formed: N-C in CNc1cccc(C(C)(C)C)c1 71.5, C-Cl in COCCl 83.4
ΔH = 157.4 - 154.9 = 2.5 kcal/mol

COCNc1cccc(C(N)=O)c1 + CCl -> C + COCNc1cc(C(N)=O)ccc1Cl
Broken: H-C in COCNc1cccc(C(N)=O)c1 113.4, C-Cl in CCl 83.6
Formed: H-C in C 104.7, C-Cl in COCNc1cc(C(N)=O)ccc1Cl 98.2
ΔH = 197.0 - 202.9 = -5.9 kcal/mol

COCNc1cccc(C=O)c1 + Cl -> O=Cc1cccc(Cl)c1 + COCN
Broken: C-N in COCNc1cccc(C=O)c1 102.6, Cl-H in Cl 103.0
Formed: C-Cl in O=Cc1cccc(Cl)c1 96.4, N-H in COCN 102.3
ΔH = 205.6 - 198.7 = 6.9 kcal/mol